Bond lengths and angles of Clc1c(CCCc2ccccc2)nnc2ccccc12, computed (gas phase, atoms numbered as in the SMILES, hydrogens last):

| bond | length (Å) |
| --- | --- |
| Cl1-C2 | 1.725 |
| C2:C3 | 1.378 |
| C3-C4 | 1.498 |
| C4-C5 | 1.535 |
| C5-C6 | 1.533 |
| C6-C7 | 1.511 |
| C7:C8 | 1.394 |
| C8:C9 | 1.392 |
| C9:C10 | 1.389 |
| C10:C11 | 1.392 |
| C11:C12 | 1.389 |
| C3:N13 | 1.364 |
| N13:N14 | 1.298 |
| N14:C15 | 1.359 |
| C15:C16 | 1.417 |
| C16:C17 | 1.367 |
| C17:C18 | 1.417 |
| C18:C19 | 1.369 |
| C19:C20 | 1.417 |
| C20:C2 | 1.404 |
| C12:C7 | 1.397 |
| C20:C15 | 1.414 |
| C4-H21 | 1.089 |
| C4-H22 | 1.091 |
| C5-H23 | 1.090 |
| C5-H24 | 1.091 |
| C6-H25 | 1.092 |
| C6-H26 | 1.092 |
| C8-H27 | 1.082 |
| C9-H28 | 1.081 |
| C10-H29 | 1.081 |
| C11-H30 | 1.081 |
| C12-H31 | 1.083 |
| C16-H32 | 1.080 |
| C17-H33 | 1.081 |
| C18-H34 | 1.081 |
| C19-H35 | 1.080 |

| angle | value (degrees) |
| --- | --- |
| Cl1-C2-C3 | 120.5 |
| Cl1-C2-C20 | 119.9 |
| C3-C2-C20 | 119.6 |
| C2-C3-C4 | 124.2 |
| C2-C3-N13 | 120.9 |
| C4-C3-N13 | 114.8 |
| C3-C4-C5 | 114.0 |
| C4-C5-C6 | 114.5 |
| C5-C6-C7 | 114.3 |
| C6-C7-C8 | 121.1 |
| C6-C7-C12 | 120.6 |
| C8-C7-C12 | 118.3 |
| C7-C8-C9 | 121.0 |
| C8-C9-C10 | 120.2 |